Conformers (computed, isolated molecules, atoms numbered as in the SMILES, hydrogens last, machine-learned potential, ±0.4 kJ/mol)

CS[C@H](C#N)Cc1ccc(C#N)cc1:

conformer: shape | ΔE (kJ/mol)
1: C1-S2-C3-C4 40°; S2-C3-C6-C7 59°; C3-C6-C7-C8 -98° | 0.00
2: C1-S2-C3-C4 -57°; S2-C3-C6-C7 -174°; C3-C6-C7-C8 -90° | 0.66
3: C1-S2-C3-C4 56°; S2-C3-C6-C7 -172°; C3-C6-C7-C8 -88° | 1.41
4: C1-S2-C3-C4 -61°; S2-C3-C6-C7 59°; C3-C6-C7-C8 -97° | 2.12
5: C1-S2-C3-C4 -56°; S2-C3-C6-C7 -64°; C3-C6-C7-C8 -78° | 3.23

CC(=O)/N=C/CF:

1: C1-C2-N4-C5 -131°; N4-C5-C6-F7 -144° | 0.00
2: C1-C2-N4-C5 -136°; N4-C5-C6-F7 1° | 4.72

CC(=O)/N=C\CF:

1: C1-C2-N4-C5 -132°; N4-C5-C6-F7 156° | 0.00
2: C1-C2-N4-C5 -105°; N4-C5-C6-F7 17° | 3.20

O=C(O)c1cnc2cnccc2c1:

1: O1-C2-O3-H14 0°; O1-C2-C4-C5 -1° | 0.00
2: O1-C2-O3-H14 0°; O1-C2-C4-C5 -180° | 0.01
3: O1-C2-O3-H14 -174°; O1-C2-C4-C5 -161° | 27.48
4: O1-C2-O3-H14 171°; O1-C2-C4-C5 -23° | 28.56

N#Cc1ccc([C@H]2N[C@H]2Oc2ccccc2)cc1:

1: C5-C6-C7-N8 170°; N8-C9-O10-C11 151°; C9-O10-C11-C12 -179° | 0.00
2: C5-C6-C7-N8 -9°; N8-C9-O10-C11 -84°; C9-O10-C11-C12 -171° | 1.83
3: C5-C6-C7-N8 -24°; N8-C9-O10-C11 154°; C9-O10-C11-C12 -5° | 6.80
4: C5-C6-C7-N8 -26°; N8-C9-O10-C11 156°; C9-O10-C11-C12 -8° | 6.87

CNCSc1cc(C#N)ncn1:

1: C1-N2-C3-S4 -61°; N2-C3-S4-C5 -71°; C3-S4-C5-C6 -177° | 0.00
2: C1-N2-C3-S4 64°; N2-C3-S4-C5 178°; C3-S4-C5-C6 -178° | 13.11
3: C1-N2-C3-S4 -174°; N2-C3-S4-C5 -78°; C3-S4-C5-C6 -175° | 13.96
4: C1-N2-C3-S4 -86°; N2-C3-S4-C5 169°; C3-S4-C5-C6 -176° | 20.33